Bonds broken and formed, computed (gas phase, 298.15 K, bond dissociation enthalpies in kJ/mol, machine-learned potential, ±1.7 kJ/mol)

NC(N)=S + ammonia, N → NNC(N)=S + hydrogen, [H][H]: ΔH 153.4 kJ/mol
  broken: N-H in NC(N)=S 402.9, N-H in ammonia, N 448.6
  formed: N-N in NNC(N)=S 262.7, H-H in hydrogen, [H][H] 435.4